Conformers (computed, isolated molecules, atoms numbered as in the SMILES, hydrogens last, from a machine-learned potential, ±0.4 kJ/mol):

**C1CC[C@H]2[C@@H](C1)NCN2CO[C@@H]1C[C@H]2CCN[C@H]2C1**

{"conformer": "1", "shape": "C8-N9-C10-O11 -65°; N9-C10-O11-C12 -173°; C10-O11-C12-C13 -76°; N9 on C4 axial; N7 on C5 equatorial", "delta_e_kj_per_mol": 0.0}
{"conformer": "2", "shape": "C8-N9-C10-O11 -59°; N9-C10-O11-C12 -163°; C10-O11-C12-C13 -167°", "delta_e_kj_per_mol": 0.4}
{"conformer": "3", "shape": "C8-N9-C10-O11 146°; N9-C10-O11-C12 -74°; C10-O11-C12-C13 -155°; N9 on C4 axial; N7 on C5 equatorial", "delta_e_kj_per_mol": 0.8}
{"conformer": "4", "shape": "C8-N9-C10-O11 -66°; N9-C10-O11-C12 173°; C10-O11-C12-C13 -82°; N9 on C4 equatorial; N7 on C5 axial", "delta_e_kj_per_mol": 0.9}
{"conformer": "5", "shape": "C8-N9-C10-O11 166°; N9-C10-O11-C12 -66°; C10-O11-C12-C13 -78°", "delta_e_kj_per_mol": 4.0}

**C1CC[C@H]2[C@@H](C1)NCN2CO[C@@H]1C[C@@H]2CCN[C@H]2C1**

{"conformer": "1", "shape": "C8-N9-C10-O11 -64°; N9-C10-O11-C12 -180°; C10-O11-C12-C13 -162°; N9 on C4 equatorial; N7 on C5 axial", "delta_e_kj_per_mol": 0.0}
{"conformer": "2", "shape": "C8-N9-C10-O11 63°; N9-C10-O11-C12 -177°; C10-O11-C12-C13 -162°; N9 on C4 equatorial; N7 on C5 axial", "delta_e_kj_per_mol": 3.7}
{"conformer": "3", "shape": "C8-N9-C10-O11 -64°; N9-C10-O11-C12 -178°; C10-O11-C12-C13 -73°", "delta_e_kj_per_mol": 3.7}
{"conformer": "4", "shape": "C8-N9-C10-O11 -178°; N9-C10-O11-C12 68°; C10-O11-C12-C13 -161°; N9 on C4 equatorial; N7 on C5 axial", "delta_e_kj_per_mol": 4.1}

**CC(=O)Nc1csc(F)n1**

{"conformer": "1", "shape": "C1-C2-N4-C5 -179°; C2-N4-C5-C6 -1°", "delta_e_kj_per_mol": 0.0}
{"conformer": "2", "shape": "C1-C2-N4-C5 0°; C2-N4-C5-C6 1°", "delta_e_kj_per_mol": 20.1}
{"conformer": "3", "shape": "C1-C2-N4-C5 0°; C2-N4-C5-C6 180°", "delta_e_kj_per_mol": 23.3}

**CSc1cc(C)no1**

{"conformer": "1", "shape": "C1-S2-C3-C4 -165°", "delta_e_kj_per_mol": 0.0}
{"conformer": "2", "shape": "C1-S2-C3-C4 145°", "delta_e_kj_per_mol": 0.2}
{"conformer": "3", "shape": "C1-S2-C3-C4 0°", "delta_e_kj_per_mol": 0.8}
{"conformer": "4", "shape": "C1-S2-C3-C4 179°", "delta_e_kj_per_mol": 4.0}

**O=[N+]([O-])c1cccc(S(=O)(=O)NCO)c1**

{"conformer": "1", "shape": "O1-N2-C4-C5 1°; C7-C8-S9-O10 -35°; C8-S9-N12-C13 93°; S9-N12-C13-O14 73°; N12-C13-O14-H22 -66°; hydrogen bond O14-H···O11 2.21 Å", "delta_e_kj_per_mol": 0.0}
{"conformer": "2", "shape": "O1-N2-C4-C5 -178°; C7-C8-S9-O10 -132°; C8-S9-N12-C13 -91°; S9-N12-C13-O14 -73°; N12-C13-O14-H22 65°; hydrogen bond O14-H···O11 2.20 Å", "delta_e_kj_per_mol": 0.2}
{"conformer": "3", "shape": "O1-N2-C4-C5 -2°; C7-C8-S9-O10 145°; C8-S9-N12-C13 93°; S9-N12-C13-O14 73°; N12-C13-O14-H22 -65°; hydrogen bond O14-H···O11 2.20 Å", "delta_e_kj_per_mol": 0.3}
{"conformer": "4", "shape": "O1-N2-C4-C5 3°; C7-C8-S9-O10 -17°; C8-S9-N12-C13 -73°; S9-N12-C13-O14 78°; N12-C13-O14-H22 176°", "delta_e_kj_per_mol": 11.7}

**N[C@](O)(C[N+](=O)[O-])c1ccccc1**

{"conformer": "1", "shape": "H14-N1-C2-O3 52°; N1-C2-O3-H16 -66°; N1-C2-C4-N5 55°; C2-C4-N5-O6 -149°; N1-C2-C8-C9 -141°; hydrogen bond O3-H···O7 2.04 Å", "delta_e_kj_per_mol": 0.0}
{"conformer": "2", "shape": "H14-N1-C2-O3 -73°; N1-C2-O3-H16 -160°; N1-C2-C4-N5 -175°; C2-C4-N5-O6 -50°; N1-C2-C8-C9 -132°; hydrogen bond O3-H···O6 1.94 Å", "delta_e_kj_per_mol": 3.4}
{"conformer": "3", "shape": "H14-N1-C2-O3 56°; N1-C2-O3-H16 61°; N1-C2-C4-N5 72°; C2-C4-N5-O6 125°; N1-C2-C8-C9 28°; hydrogen bond N1-H···O7 2.16 Å", "delta_e_kj_per_mol": 8.1}
{"conformer": "4", "shape": "H14-N1-C2-O3 -85°; N1-C2-O3-H16 -26°; N1-C2-C4-N5 -73°; C2-C4-N5-O6 -114°; N1-C2-C8-C9 -146°; hydrogen bond N1-H···O7 2.16 Å", "delta_e_kj_per_mol": 8.7}